Computed electron affinities of radicals (gas phase, 298.15 K, machine-learned potential, ±0.5 kcal/mol)

radical	anion	electron affinity (kcal/mol)
[CH2]C(=O)N1CCN(CN)CC1	[CH2-]C(=O)N1CCN(CN)CC1	40.3
CC(=O)N1CCN(C[NH])CC1	CC(=O)N1CCN(C[NH-])CC1	31.3